Electron affinities of radicals (calculated, isolated molecules, 298.15 K, ±0.5 kcal/mol)

radical: anion; electron affinity (kcal/mol)
CP(C)C1=C[N]C(=O)N=C1N: CP(C)c1c[n-]c(=O)nc1N; 73.1
CP(C)c1c[nH]c(=O)nc1[NH]: CP(C)c1c[nH]c(=O)nc1[NH-]; 78.5
[NH]CNNc1cnno1: [NH-]CNNc1cnno1; 47.2
NC[N]Nc1cnno1: NC[N-]Nc1cnno1; 32.8
NCN[N]c1cnno1: NCN[N-]c1cnno1; 45.8
[NH]C(=O)CC(=O)C(O)c1ccncc1: [NH-]C(=O)CC(=O)C(O)c1ccncc1; 92.0
NC(=O)[CH]C(=O)C(O)c1ccncc1: NC(=O)[CH-]C(=O)C(O)c1ccncc1; 79.8
NC(=O)CC(=O)[C](O)c1ccncc1: NC(=O)CC(=O)[C-](O)c1ccncc1; 58.3
NC(=O)CC(=O)C([O])c1ccncc1: NC(=O)CC(=O)C([O-])c1ccncc1; 86.8
N#C[CH]C=CC=CN: N#C[CH-]C=CC=CN; 36.1
N#CCC=CC=C[NH]: N#CCC=CC=C[NH-]; 45.0